Isomers of C13H22ClNO, computed (gas phase, 298.15 K, ±0.3 kcal/mol)

| isomer | enthalpy above the lowest of these (kcal/mol) |
| --- | --- |
| Cl[C@H]1CO[C@H]2[C@H]3CCCC[C@H]3CCN[C@@H]2C1 | 0.0 |
| Cl[C@H]1CO[C@H]2[C@H]3CCCC[C@@H]3CCN[C@@H]2C1 | 0.2 |
| Cl[C@H]1CO[C@H]2[C@@H]3CCCC[C@@H]3CCN[C@H]2C1 | 1.8 |
| Cl[C@H]1CO[C@@H]2[C@H]3CCCC[C@@H]3CCN[C@@H]2C1 | 2.2 |